Tautomers (computed, gas phase, 298.15 K, ±0.5 kcal/mol):

tautomer A,tautomer B,ΔH (A to B) (kcal/mol),ΔG (A to B) (kcal/mol)
O=C(C=CO)Nc1cccc(F)c1,O=CCC(=O)Nc1cccc(F)c1,1.8,0.9
O=CCC(O)=Nc1cccc(F)c1,O=CCC(=O)Nc1cccc(F)c1,-12.2,-12.3
OC=CC(O)=Nc1cccc(F)c1,O=CCC(=O)Nc1cccc(F)c1,-9.5,-10.4
O=CC=C(O)Nc1cccc(F)c1,O=CCC(=O)Nc1cccc(F)c1,-4.8,-5.8
C=C(O)Oc1ccc2ccc(C(=C)O)nc2c1,CC(=O)Oc1ccc2ccc(C(C)=O)nc2c1,-32.2,-33.5
C=C(O)c1ccc2ccc(OC(C)=O)cc2n1,CC(=O)Oc1ccc2ccc(C(C)=O)nc2c1,-7.7,-8.5
C=C(O)Oc1ccc2ccc(C(C)=O)nc2c1,CC(=O)Oc1ccc2ccc(C(C)=O)nc2c1,-24.6,-25.1
C#CC=COC(C=C)N=C(C)O,C#CC=COC(C=C)NC(C)=O,-12.7,-14.0
C#CC=COC(C=C)NC(=C)O,C#CC=COC(C=C)NC(C)=O,-25.4,-26.1
C=C(N)C(O)NCOC(C)=O,CC(=O)OCNC(=O)C(C)N,-27.3,-27.0
C=C(O)OCN=C(O)C(C)N,CC(=O)OCNC(=O)C(C)N,-41.9,-42.8
CC(=O)OCN=C(O)C(C)N,CC(=O)OCNC(=O)C(C)N,-14.1,-14.3
C=C(O)OCNC(=O)C(C)N,CC(=O)OCNC(=O)C(C)N,-24.9,-26.5
CN(C)C=C(O)CBr,CN(C)CC(=O)CBr,-4.8,-4.8
CN(C)CC(O)=CBr,CN(C)CC(=O)CBr,-7.0,-7.5
O=C(C=CO)C=CCCO,O=CCC(=O)C=CCCO,3.5,3.3
OC=CC(O)=CC=CCO,O=CCC(=O)C=CCCO,-10.2,-10.5
O=CC=C(O)CC=CCO,O=CCC(=O)C=CCCO,0.9,-0.2
O=C(C=CO)CC=CCO,O=CCC(=O)C=CCCO,1.0,0.7
C=C(O)C=CC=CCC=O,CC(=O)CC=CC=CC=O,-11.9,-12.5
CC(=O)C=CCC=CC=O,CC(=O)CC=CC=CC=O,-3.5,-3.8
C=C(O)C=CC=CC=CO,CC(=O)CC=CC=CC=O,-14.4,-15.5
CC(=O)C=CC=CC=CO,CC(=O)CC=CC=CC=O,-4.5,-4.9
N=C1C=CC(C(=O)C(O)=CO)CC1,Nc1ccc(C(O)C(=O)CO)cc1,-19.8,-20.7
NC1=CC=C(C(=O)C(O)=CO)CC1,Nc1ccc(C(O)C(=O)CO)cc1,-16.1,-16.6
N=C1C=CC(=C(O)C(O)C=O)CC1,Nc1ccc(C(O)C(=O)CO)cc1,-24.7,-25.4
N=C1C=CC(C(=O)C(O)CO)=CC1,Nc1ccc(C(O)C(=O)CO)cc1,-24.9,-25.0